**Bonds broken and formed, calculated (isolated molecules, 298.15 K, bond dissociation enthalpies in kJ/mol, ±2 kJ/mol)**

O=C(CCO)CCCl + S → OCCS + O=CCCCl; broken C-C in O=C(CCO)CCCl 363.3, S-H in S 380.5; formed C-S in OCCS 320.0, C-H in O=CCCCl 375.1; ΔH 743.8 - 695.1 = 48.7 kJ/mol

O=C(CCl)CC1CC1 + Cl → O=C(CCl)CCl + C1CC1; broken C-C in O=C(CCl)CC1CC1 385.3, Cl-H in Cl 431.1; formed C-Cl in O=C(CCl)CCl 313.0, C-H in C1CC1 454.7; ΔH 816.4 - 767.7 = 48.7 kJ/mol